Proton affinity by substituent, calculated (gas phase, 298.15 K, ±0.02 eV)

substituent	molecule	product	proton affinity (eV)
propargyl	C#CCCOC(=O)OCN	C#CCCOC(=[OH+])OCN	9.002
vinyl	C=CCOC(=O)OCN	C=CCOC(=[OH+])OCN	9.022
methylsulfonyl	CS(=O)(=O)COC(=O)OCN	CS(=O)(=O)COC(=[OH+])OCN	8.850
H	COC(=O)OCN	COC(=[OH+])OCN	8.917
allyl	C=CCCOC(=O)OCN	C=CCCOC(=[OH+])OCN	9.095
fluoro	NCOC(=O)OCF	NCOC(=[OH+])OCF	8.672
4-aminophenyl	NCOC(=O)OCc1ccc(N)cc1	NCOC(=[OH+])OCc1ccc(N)cc1	9.148